Conformers of CS(=O)(=O)C/C(=N/O)C(=O)O (calculated, isolated molecules, atoms numbered as in the SMILES, hydrogens last, ±0.1 kcal/mol)

conformer	shape	relative energy (kcal/mol)
1	C1-S2-C5-C6 74°; S2-C5-C6-N7 -94°; C6-N7-O8-H17 -3°; C5-C6-C9-O10 -170°; C6-C9-O11-H18 -178°; hydrogen bond O8-H···O10 1.71 Å	0.00
2	C1-S2-C5-C6 -105°; S2-C5-C6-N7 -106°; C6-N7-O8-H17 -176°; C5-C6-C9-O10 12°; C6-C9-O11-H18 -3°; hydrogen bond O11-H···O8 1.75 Å	1.96
3	C1-S2-C5-C6 67°; S2-C5-C6-N7 -109°; C6-N7-O8-H17 176°; C5-C6-C9-O10 50°; C6-C9-O11-H18 177°	3.20
4	C1-S2-C5-C6 77°; S2-C5-C6-N7 -93°; C6-N7-O8-H17 -179°; C5-C6-C9-O10 21°; C6-C9-O11-H18 -8°; hydrogen bond O11-H···O8 1.81 Å	3.55